Calculated bond dissociation enthalpy by substituent (isolated molecules, 298.15 K, ±0.02 eV)

substituent: molecule; product; bond dissociation enthalpy (eV)
hydroxy: OCc1ccncc1O; OCc1ccn[c]c1O + [H]; 4.689
methylthio: CSc1cnccc1CO; CSc1[c]nccc1CO + [H]; 4.593
aminomethyl: NCc1cnccc1CO; NCc1[c]nccc1CO + [H]; 4.634
vinyl: C=Cc1cnccc1CO; C=Cc1[c]nccc1CO + [H]; 4.618
nitro: O=[N+]([O-])c1cnccc1CO; O=[N+]([O-])c1[c]nccc1CO + [H]; 4.729
chloro: OCc1ccncc1Cl; OCc1ccn[c]c1Cl + [H]; 4.707
mercapto: OCc1ccncc1S; OCc1ccn[c]c1S + [H]; 4.679
acetamido: CC(=O)Nc1cnccc1CO; CC(=O)Nc1[c]nccc1CO + [H]; 4.617
trifluoromethyl: OCc1ccncc1C(F)(F)F; OCc1ccn[c]c1C(F)(F)F + [H]; 4.692
ethyl: CCc1cnccc1CO; CCc1[c]nccc1CO + [H]; 4.637
ethynyl: C#Cc1cnccc1CO; C#Cc1[c]nccc1CO + [H]; 4.695
formyl: O=Cc1cnccc1CO; O=Cc1[c]nccc1CO + [H]; 4.650
amino: Nc1cnccc1CO; Nc1[c]nccc1CO + [H]; 4.618
tert-butyl: CC(C)(C)c1cnccc1CO; CC(C)(C)c1[c]nccc1CO + [H]; 4.534
bromo: OCc1ccncc1Br; OCc1ccn[c]c1Br + [H]; 4.705
methyl: Cc1cnccc1CO; Cc1[c]nccc1CO + [H]; 4.646
methoxy: COc1cnccc1CO; COc1[c]nccc1CO + [H]; 4.575
fluoro: OCc1ccncc1F; OCc1ccn[c]c1F + [H]; 4.691
carboxy: O=C(O)c1cnccc1CO; O=C(O)c1[c]nccc1CO + [H]; 4.684
acetoxy: CC(=O)Oc1cnccc1CO; CC(=O)Oc1[c]nccc1CO + [H]; 4.677